Proton affinities of FC(F)(F)Oc1c[nH]c2ccccc12, calculated (gas phase, 298.15 K, ±0.6 kcal/mol):

| ion formed | atom | proton affinity (kcal/mol) |
| --- | --- | --- |
| FC(F)(F)[OH+]c1c[nH]c2ccccc12 | O | 168.2 |